## Bonds broken and formed, calculated (isolated molecules, 298.15 K, bond dissociation enthalpies in kcal/mol, ±0.5 kcal/mol)

C=COCC=CC1CO1 + OO -> C=CO + OOCC=CC1CO1; broken C-O in C=COCC=CC1CO1 100.4, O-O in OO 50.1; formed C-O in C=CO 109.7, O-O in OOCC=CC1CO1 44.1; ΔH 150.5 - 153.8 = -3.3 kcal/mol